## Calculated reaction enthalpies from bond strengths (gas phase, 298.15 K, bond dissociation enthalpies in kcal/mol, machine-learned potential, ±0.5 kcal/mol)

C#CC=CC(=O)CSC + Cl → C#CC=CC(=O)C(Cl)SC + [H][H]; broken C-H in C#CC=CC(=O)CSC 85.3, Cl-H in Cl 103.0; formed C-Cl in C#CC=CC(=O)C(Cl)SC 66.1, H-H in [H][H] 104.1; ΔH 188.3 - 170.2 = 18.1 kcal/mol

NCc1cc(CF)on1 + OO → NCc1cc(O)on1 + OCF; broken C-C in NCc1cc(CF)on1 109.1, O-O in OO 50.1; formed C-O in NCc1cc(O)on1 118.4, C-O in OCF 103.1; ΔH 159.2 - 221.5 = -62.3 kcal/mol